Calculated conformers of CO[C@@H]1NC(=O)[C@H]1C#N (gas phase, atoms numbered as in the SMILES, hydrogens last, machine-learned potential, ±0.4 kJ/mol)

conformer: shape; relative energy (kJ/mol)
- 1: C1-O2-C3-N4 -178°; 0.00
- 2: C1-O2-C3-N4 -77°; 1.02
- 3: C1-O2-C3-N4 55°; 3.57